Bond strengths of CO[SiH2]CF, calculated (isolated molecules, 298.15 K, ±0.017 eV)

bond: radicals formed, bond dissociation enthalpy (eV)
O-Si: C[O] + FC[SiH2], 4.974
C-F: [CH2][SiH2]OC + [F], 4.509
C-H: [CH2]O[SiH2]CF + [H], 4.223
C-O: [CH3] + [O][SiH2]CF, 4.119
C-H: CO[SiH2][CH]F + [H], 4.092
Si-H: CO[SiH]CF + [H], 4.064
C-Si: CO[SiH2] + [CH2]F, 3.694